Distorted molecules: calculated positions (Å) and forces (eV/Å, ±0.009); atoms in the order of the SMILES, hydrogens last

C=C[C@H](S/C=C\c1ccncc1)C(C)=O

Energy above the relaxed shape: 8.699 eV

28
positions, forces
C 0.642 -2.790 2.689 -7.787 2.560 -1.768
C -0.102 -2.417 1.535 -0.647 -0.917 10.160
C 0.429 -2.292 0.316 -2.150 0.248 -4.885
S 0.792 -0.666 -0.204 -2.176 2.778 -0.675
C -1.000 0.032 -0.189 10.399 10.537 0.801
C -1.299 1.415 -0.164 2.378 -6.924 -0.675
C -0.563 2.566 -0.235 9.463 -5.549 -3.801
C -0.867 3.644 0.245 -10.440 8.667 6.356
C -0.281 4.818 0.464 9.080 -0.044 -4.505
N 1.058 4.936 -0.118 -1.375 -1.191 0.829
C 1.661 3.734 -0.680 -18.053 3.117 8.926
C 0.918 2.669 -0.650 -3.840 -4.753 -0.490
C -0.384 -3.017 -0.722 -4.535 -0.333 -2.882
C 0.266 -3.546 -2.006 1.452 -2.491 2.869
O -1.665 -3.071 -0.697 4.077 0.351 0.877
H 1.497 -3.221 2.600 5.598 -2.244 -0.410
H 0.107 -2.848 3.660 0.553 0.152 -0.856
H -1.096 -2.144 1.794 -0.809 0.376 -0.414
H 1.321 -2.676 0.412 5.074 -2.306 -0.376
H -1.602 -0.630 -0.274 -7.744 -7.976 -0.783
H -2.283 1.432 -0.222 -4.629 1.066 0.014
H -1.959 3.809 0.667 1.448 -1.044 -0.803
H -0.557 5.784 0.625 -1.720 1.918 1.260
H 2.427 3.843 -0.997 16.737 2.108 -6.820
H 1.289 1.766 -1.061 0.537 -0.808 -0.403
H 1.051 -2.882 -2.300 0.222 0.461 -0.713
H 0.852 -4.516 -1.643 -1.017 1.723 -0.739
H -0.445 -3.901 -2.739 -0.094 0.519 -0.095

Nc1ccnc([C@H]2CO2)n1

Energy above the relaxed shape: 10.292 eV

17
positions, forces
N 0.835 -0.669 -2.811 -13.432 -12.534 17.336
C 0.364 0.123 -1.439 1.537 -0.826 -3.065
C 0.162 1.494 -1.615 3.972 -5.792 -11.431
C -0.393 2.011 -0.663 -6.827 9.418 13.517
N -0.510 1.581 0.771 1.770 -2.808 -5.099
C -0.113 0.057 0.752 -3.808 12.950 4.022
C -0.510 -0.347 1.974 1.322 2.927 5.025
C -0.457 -1.660 2.236 -5.816 -8.752 -4.921
O 0.662 -1.241 2.567 6.418 2.758 0.705
N 0.111 -0.473 -0.267 3.625 -6.683 -10.597
H 1.414 -1.579 -2.028 -1.908 3.117 -3.731
H 1.406 -0.272 -3.209 13.987 9.954 -8.925
H 0.188 1.812 -2.806 -0.001 -0.189 3.518
H -0.888 3.135 -0.634 1.420 -2.833 -0.624
H -0.592 0.397 2.760 -0.780 -0.070 -0.545
H -0.653 -2.261 1.186 1.015 0.794 2.120
H -0.954 -2.167 2.943 -2.493 -1.431 2.697